# Calculated electron affinities of radicals (gas phase, 298.15 K, machine-learned potential, ±2 kJ/mol)

| radical | anion | electron affinity (kJ/mol) |
| --- | --- | --- |
| [CH2]C(=O)OC1CCSCSC1 | [CH2-]C(=O)OC1CCSCSC1 | 200.2 |
| [O]CCC(O)CC(F)(F)F | [O-]CCC(O)CC(F)(F)F | 275.8 |
| [O]C(CCO)CC(F)(F)F | [O-]C(CCO)CC(F)(F)F | 291.8 |
| O=[N+]([O-])C1=Nc2ccc(C3CC3)cc2[N]1 | O=[N+]([O-])c1nc2ccc(C3CC3)cc2[n-]1 | 367.3 |